## Calculated conformers of C=C[C@@H](CF)O/C=C/CF (gas phase, atoms numbered as in the SMILES, hydrogens last, ±0.1 kcal/mol)

conformer  shape                                                                                       ΔE (kcal/mol)
1          C1-C2-C3-C4 104°; C2-C3-C4-F5 -174°; C2-C3-O6-C7 78°; C3-O6-C7-C8 -1°; C7-C8-C9-F10 113°    0.00
2          C1-C2-C3-C4 -125°; C2-C3-C4-F5 -66°; C2-C3-O6-C7 157°; C3-O6-C7-C8 0°; C7-C8-C9-F10 -112°   0.78
3          C1-C2-C3-C4 117°; C2-C3-C4-F5 -173°; C2-C3-O6-C7 72°; C3-O6-C7-C8 178°; C7-C8-C9-F10 111°   1.23
4          C1-C2-C3-C4 112°; C2-C3-C4-F5 -72°; C2-C3-O6-C7 155°; C3-O6-C7-C8 3°; C7-C8-C9-F10 111°     1.36
5          C1-C2-C3-C4 -125°; C2-C3-C4-F5 -63°; C2-C3-O6-C7 156°; C3-O6-C7-C8 162°; C7-C8-C9-F10 114°  1.64